## Computed proton affinities (isolated molecules, 298.15 K, ±0.6 kcal/mol)

### C=Cc1cccc(S(=O)(=O)NCC(C)C)c1

ion formed: atom | proton affinity (kcal/mol)
C=Cc1cccc(S(=O)(=[OH+])NCC(C)C)c1: O | 201.4

### C=Cc1cccc(S(=O)(=O)NCC(N)=O)c1

C=Cc1cccc(S(=O)(=O)NCC(N)=[OH+])c1: O | 215.9

### C=Cc1cccc(S(=O)(=O)NCC)c1

C=Cc1cccc(S(=O)(=[OH+])NCC)c1: O | 199.3